Calculated positions (Å), relaxed molecules. Atoms in the order of the SMILES, hydrogens last

**C=CCCc1cccc(C(C)=O)c1**

atom,x (Å),y (Å),z (Å)
C1,-4.874,0.368,0.985
C2,-3.675,0.939,1.076
C3,-2.380,0.237,0.814
C4,-1.625,0.854,-0.371
C5,-0.313,0.165,-0.618
C6,-0.233,-0.927,-1.484
C7,0.971,-1.590,-1.687
C8,2.118,-1.170,-1.023
C9,2.056,-0.083,-0.153
C10,3.259,0.417,0.581
C11,4.581,-0.271,0.350
O12,3.172,1.358,1.345
C13,0.840,0.574,0.043
H14,-5.781,0.925,1.172
H15,-4.976,-0.678,0.724
H16,-3.608,1.991,1.338
H17,-1.740,0.292,1.698
H18,-2.566,-0.821,0.618
H19,-1.452,1.914,-0.173
H20,-2.253,0.791,-1.261
H21,-1.122,-1.255,-2.008
H22,1.017,-2.430,-2.366
H23,3.052,-1.688,-1.191
H24,5.338,0.220,0.951
H25,4.858,-0.224,-0.703
H26,4.518,-1.323,0.627
H27,0.819,1.419,0.719

**FC(F)(F)c1ccc(Br)[nH]1**

atom,x (Å),y (Å),z (Å)
F1,-2.428,-0.279,-1.006
C2,-1.868,0.497,-0.064
F3,-2.089,1.768,-0.410
F4,-2.538,0.289,1.074
C5,-0.422,0.188,0.064
C6,0.539,0.731,0.879
C7,1.760,0.070,0.589
C8,1.483,-0.847,-0.394
Br9,2.602,-2.055,-1.256
N10,0.162,-0.777,-0.712
H11,0.381,1.514,1.600
H12,2.721,0.241,1.038
H13,-0.305,-1.338,-1.402

**NCC/C(=N/O)C(F)(F)F**

atom,x (Å),y (Å),z (Å)
N1,-1.037,-2.021,-0.439
C2,-1.600,-0.767,0.027
C3,-0.946,0.507,-0.538
C4,0.490,0.630,-0.146
N5,1.379,0.341,-1.019
O6,2.675,0.435,-0.527
C7,0.842,1.026,1.277
F8,1.456,0.035,1.926
F9,-0.270,1.316,1.966
F10,1.622,2.101,1.325
H11,-1.053,-2.064,-1.450
H12,-0.067,-2.104,-0.165
H13,-1.553,-0.755,1.115
H14,-2.657,-0.746,-0.239
H15,-1.497,1.382,-0.195
H16,-0.987,0.480,-1.627
H17,3.205,0.206,-1.293

**C(=Cc1ccncc1)=C[C@@H]1CO1**

atom,x (Å),y (Å),z (Å)
C1,-0.129,-0.146,-1.201
C2,-1.182,-0.385,-0.455
C3,-1.125,-0.666,0.986
C4,0.072,-0.673,1.704
C5,0.040,-0.951,3.061
N6,-1.078,-1.217,3.746
C7,-2.218,-1.207,3.054
C8,-2.294,-0.942,1.692
C9,0.930,0.105,-1.926
C10,1.454,1.472,-2.135
C11,2.216,1.800,-3.342
O12,2.881,1.597,-2.095
H13,-2.162,-0.386,-0.918
H14,1.011,-0.467,1.210
H15,0.959,-0.961,3.633
H16,-3.118,-1.424,3.615
H17,-3.252,-0.951,1.189
H18,1.471,-0.706,-2.405
H19,0.920,2.265,-1.627
H20,2.221,2.820,-3.705
H21,2.385,1.027,-4.080

**CP(C)CC(=O)OC(=O)Cc1ccco1**

atom,x (Å),y (Å),z (Å)
C1,-2.123,2.988,-0.545
P2,-0.683,3.007,0.590
C3,-1.447,2.245,2.073
C4,0.301,1.572,-0.091
C5,-0.460,0.296,-0.155
O6,-1.201,-0.048,-1.038
O7,-0.290,-0.436,0.989
C8,-0.761,-1.750,1.013
O9,-1.426,-2.107,1.931
C10,-0.280,-2.640,-0.113
C11,1.093,-2.322,-0.573
C12,1.597,-1.779,-1.710
C13,3.013,-1.682,-1.517
C14,3.255,-2.168,-0.275
O15,2.096,-2.564,0.318
H16,-2.591,2.006,-0.621
H17,-2.853,3.706,-0.172
H18,-1.812,3.310,-1.539
H19,-0.672,1.952,2.780
H20,-2.058,1.371,1.844
H21,-2.074,2.998,2.550
H22,0.594,1.851,-1.102
H23,1.188,1.456,0.527
H24,-0.354,-3.663,0.251
H25,-0.971,-2.516,-0.944
H26,1.025,-1.480,-2.570
H27,3.745,-1.304,-2.207
H28,4.147,-2.300,0.306

**C=C[C@@H]1CCC=C1c1ccc(N)cc1**

atom,x (Å),y (Å),z (Å)
C1,0.541,0.174,2.721
C2,1.612,0.513,2.005
C3,1.605,1.011,0.583
C4,1.946,2.516,0.530
C5,0.582,3.218,0.569
C6,-0.323,2.189,-0.048
C7,0.236,0.967,-0.070
C8,-0.354,-0.272,-0.588
C9,-1.550,-0.271,-1.316
C10,-2.103,-1.441,-1.803
C11,-1.476,-2.672,-1.583
N12,-2.004,-3.845,-2.126
C13,-0.282,-2.687,-0.867
C14,0.266,-1.507,-0.380
H15,0.638,-0.142,3.750
H16,-0.454,0.203,2.296
H17,2.592,0.468,2.471
H18,2.339,0.435,0.012
H19,2.613,2.820,1.336
H20,2.435,2.737,-0.419
H21,0.272,3.435,1.596
H22,0.585,4.164,0.028
H23,-1.323,2.419,-0.391
H24,-2.053,0.665,-1.517
H25,-3.024,-1.408,-2.372
H26,-1.723,-4.684,-1.647
H27,-3.001,-3.822,-2.267
H28,0.224,-3.629,-0.689
H29,1.184,-1.555,0.189

**N#Cc1ccc(CS(=O)(=O)O)cc1**

atom,x (Å),y (Å),z (Å)
N1,-1.280,4.764,0.654
C2,-0.950,3.684,0.394
C3,-0.542,2.347,0.076
C4,0.773,1.946,0.316
C5,1.165,0.653,0.007
C6,0.254,-0.247,-0.547
C7,0.674,-1.648,-0.871
S8,0.678,-2.713,0.553
O9,0.904,-4.038,0.105
O10,1.471,-2.116,1.576
O11,-0.839,-2.645,1.016
C12,-1.058,0.160,-0.780
C13,-1.462,1.452,-0.473
H14,1.477,2.646,0.740
H15,2.179,0.334,0.204
H16,0.016,-2.122,-1.596
H17,1.698,-1.697,-1.239
H18,-0.908,-1.995,1.727
H19,-1.769,-0.536,-1.204
H20,-2.476,1.772,-0.657

**C(=C\c1ccco1)/C=N/c1ccco1**

atom,x (Å),y (Å),z (Å)
C1,0.157,0.317,0.560
C2,-0.742,1.311,0.708
C3,-0.762,2.248,1.796
C4,-1.598,3.290,2.081
C5,-1.128,3.865,3.299
C6,-0.046,3.132,3.663
O7,0.193,2.143,2.763
C8,0.105,-0.579,-0.567
N9,0.973,-1.524,-0.691
C10,0.906,-2.363,-1.767
C11,1.712,-3.412,-2.092
C12,1.205,-3.950,-3.313
C13,0.130,-3.191,-3.641
O14,-0.074,-2.216,-2.715
H15,0.944,0.163,1.285
H16,-1.521,1.444,-0.032
H17,-2.441,3.600,1.489
H18,-1.535,4.705,3.832
H19,0.632,3.181,4.494
H20,-0.688,-0.425,-1.300
H21,2.558,-3.741,-1.517
H22,1.585,-4.787,-3.872
H23,-0.564,-3.212,-4.460